Conformers of O=C[C@H](/C=C/Cl)[N+](=O)[O-], computed (isolated molecules, atoms numbered as in the SMILES, hydrogens last, machine-learned potential, ±0.4 kJ/mol)

conformer: shape, ΔE (kJ/mol)
1: O1-C2-C3-C4 -98°; C2-C3-C4-C5 116°; C2-C3-N7-O8 -119°, 0.00
2: O1-C2-C3-C4 -33°; C2-C3-C4-C5 127°; C2-C3-N7-O8 55°, 1.51
3: O1-C2-C3-C4 -85°; C2-C3-C4-C5 -111°; C2-C3-N7-O8 -134°, 3.90
4: O1-C2-C3-C4 -48°; C2-C3-C4-C5 -131°; C2-C3-N7-O8 42°, 4.92
5: O1-C2-C3-C4 -45°; C2-C3-C4-C5 -9°; C2-C3-N7-O8 43°, 6.92